Geometry and vibrations of CNc1c2c(cc3nnoc13)[C@H](/C=N/c1ccccc1)CCC2, C18H18N4O, calculated (gas phase, Å, at the energy minimum):

Vibrational wavenumbers, cm⁻¹: 21, 25, 33, 65, 83, 101, 115, 148, 153, 204, 217, 224, 231, 247, 282, 298, 331, 352, 367, 398, 414, 427, 430, 490, 501, 507, 547, 557, 590, 605, 625, 626, 636, 666, 689, 708, 714, 771, 777, 784, 820, 849, 853, 865, 880, 921, 932, 958, 972, 980, 984, 1002, 1003, 1017, 1045, 1045, 1084, 1098, 1107, 1136, 1146, 1150, 1171, 1177, 1183, 1188, 1188, 1218, 1228, 1240, 1281, 1286, 1294, 1317, 1334, 1346, 1350, 1360, 1377, 1388, 1390, 1392, 1443, 1467, 1474, 1485, 1489, 1496, 1502, 1506, 1510, 1521, 1525, 1556, 1628, 1646, 1652, 1660, 1704, 2985, 3012, 3018, 3022, 3034, 3047, 3048, 3089, 3091, 3118, 3160, 3177, 3185, 3194, 3202, 3209, 3210, 3623
Zero-point energy: 874 kJ/mol
Entropy at 298.15 K (vibrations below 60 cm^-1 counted as 60): 592.0 J/(mol K)
Rotational constants (GHz): 0.473, 0.134, 0.110

41
C18H18N4O
C -0.3875 4.5097 3.2220
N -0.7881 3.9628 1.9330
C -0.8097 2.5947 1.7186
C -0.7334 2.0603 0.4190
C -0.7660 0.6641 0.1828
C -0.9206 -0.2369 1.2277
C -1.0258 0.3013 2.5036
N -1.1940 -0.3171 3.7355
N -1.2434 0.5289 4.6451
O -1.1034 1.8633 4.0735
C -0.9690 1.6605 2.7495
C -0.6352 0.1039 -1.2268
C 0.2197 -1.1251 -1.2136
N -0.2208 -2.2485 -1.6149
C 0.6391 -3.3674 -1.5355
C 0.6712 -4.2484 -2.6162
C 1.4867 -5.3707 -2.5745
C 2.2527 -5.6412 -1.4435
C 2.1992 -4.7792 -0.3544
C 1.3980 -3.6430 -0.3973
C -0.0583 1.1260 -2.2034
C -0.8314 2.4264 -2.0921
C -0.6192 3.0469 -0.7194
H -0.3615 5.5921 3.1303
H -1.1117 4.2491 3.9868
H 0.5959 4.1581 3.5435
H -0.3979 4.4682 1.1571
H -0.9673 -1.3032 1.0615
H -1.6231 -0.1993 -1.5823
H 1.2486 -1.0007 -0.8543
H 0.0551 -4.0360 -3.4785
H 1.5164 -6.0422 -3.4209
H 2.8743 -6.5243 -1.4071
H 2.7748 -4.9931 0.5351
H 1.3369 -2.9852 0.4596
H -0.1060 0.7204 -3.2139
H 0.9969 1.3036 -1.9715
H -1.8942 2.2239 -2.2444
H -0.5248 3.1322 -2.8637
H -1.3461 3.8492 -0.5672
H 0.3726 3.5157 -0.6889